Isomers of C10H13NOS, computed (gas phase, 298.15 K, ±1 kJ/mol)

isomer: ΔH relative to the lowest isomer listed (kJ/mol)
- CO/C(CS)=N\Cc1ccccc1: 17.7
- CO/C(CS)=N/Cc1ccccc1: 0.0